**Conformers of NCC=C=CCOC(F)(F)F (calculated, gas phase, atoms numbered as in the SMILES, hydrogens last, ±0.004 eV)**

conformer	shape	ΔE (eV)
1	H12-N1-C2-C3 -58°; N1-C2-C3-C4 -2°; C4-C5-C6-O7 118°; C5-C6-O7-C8 177°; C6-O7-C8-F9 180°	0.000
2	H12-N1-C2-C3 57°; N1-C2-C3-C4 2°; C4-C5-C6-O7 -123°; C5-C6-O7-C8 99°; C6-O7-C8-F9 63°	0.004
3	H12-N1-C2-C3 175°; N1-C2-C3-C4 125°; C4-C5-C6-O7 120°; C5-C6-O7-C8 178°; C6-O7-C8-F9 -60°	0.025
4	H12-N1-C2-C3 -67°; N1-C2-C3-C4 126°; C4-C5-C6-O7 121°; C5-C6-O7-C8 176°; C6-O7-C8-F9 -61°	0.031
5	H12-N1-C2-C3 173°; N1-C2-C3-C4 118°; C4-C5-C6-O7 111°; C5-C6-O7-C8 -97°; C6-O7-C8-F9 55°	0.032